Heats of reaction, calculated (isolated molecules, 298.15 K, ±0.7 kcal/mol):

{"reaction": "CN=Cc1ccc(N(C)C)o1 + O (water) → CN(C)c1ccc(C=O)o1 + CN (methylamine)", "type": "reverse of the imine formation with methylamine", "reaction_enthalpy_kcal_per_mol": 3.9, "gibbs_energy_of_reaction_kcal_per_mol": 2.4, "log10_k": -1.8}
{"reaction": "COC(=O)c1ccc(C(Br)CBr)cn1 → C=Cc1ccc(C(=O)OC)nc1 + BrBr (bromine)", "type": "reverse of the addition of bromine to the C=C bond", "reaction_enthalpy_kcal_per_mol": 25.6, "gibbs_energy_of_reaction_kcal_per_mol": 13.9, "log10_k": -10.2}
{"reaction": "CCc1nnnn1C(=O)S(N)(=O)=O + [H][H] (hydrogen) → CCc1nnnn1C(O)S(N)(=O)=O", "type": "reverse of the loss of hydrogen from the alcohol", "reaction_enthalpy_kcal_per_mol": -22.1, "gibbs_energy_of_reaction_kcal_per_mol": -13.4, "log10_k": 9.9}